## Electron affinities of radicals (computed, isolated molecules, 298.15 K, ±2 kJ/mol)

radical: anion | electron affinity (kJ/mol)
[O]N=C(CB(O)O)B(O)O: [O-]N=C(CB(O)O)B(O)O | 267
[C]#Cc1cc(C(C)C)ccn1: [C-]#Cc1cc(C(C)C)ccn1 | 320
[O]B(O)C(CB(O)O)=NO: [O-]B(O)C(CB(O)O)=NO | 397